Geometry (calculated, gas phase, Å, at the energy minimum)

34
C16H16O2
C 0.235 2.672 -1.423
C 0.200 -0.962 1.679
C -1.018 -2.073 3.417
H 1.555 0.026 -5.028
C -0.753 0.421 -1.964
C 0.412 -3.461 1.873
C -0.307 0.262 2.112
H -0.027 -1.784 -4.435
C 1.271 2.518 -0.318
H -1.304 -2.985 3.926
C -1.176 0.319 3.200
H -1.509 -1.521 -2.469
H 1.655 2.077 -3.664
C -0.150 -2.144 2.327
C 0.024 1.533 1.417
H 0.523 3.536 -2.025
C 0.909 0.131 -4.168
H -0.729 2.897 -0.968
H 2.255 2.318 -0.734
H -1.406 0.532 -1.108
H 0.861 -0.988 0.824
C 0.965 1.286 -3.396
H -0.253 -4.282 2.132
O -0.516 2.590 1.641
H -2.200 -0.821 4.697
C 0.020 -0.886 -3.835
C 0.137 1.445 -2.286
H 1.376 -3.653 2.345
H 1.302 3.406 0.310
C -0.812 -0.737 -2.731
H -1.565 1.278 3.510
H 0.566 -3.469 0.795
C -1.526 -0.853 3.853
O 0.987 1.370 0.496

Structure: Cc1cccc(C(=O)OCCc2ccccc2)c1

29
C11H15NO2
C -0.591 -0.794 0.342
H 0.772 -2.435 2.967
H -4.311 -0.648 1.913
C 0.389 -1.379 1.141
H 0.792 2.572 -0.779
H 3.028 1.421 -0.372
H 1.608 3.706 -1.867
O 1.045 -0.214 -1.242
H 1.421 -1.359 0.826
C 1.493 0.446 -2.473
C 1.129 2.730 -1.811
C 3.257 1.675 -1.413
H 0.637 0.529 -3.134
H 3.956 0.937 -1.805
N 2.072 1.716 -2.253
H 3.740 2.650 -1.431
C -0.263 -0.132 -0.950
H -2.662 -0.347 0.101
C -1.926 -0.814 0.742
C -2.306 -1.420 1.936
H -4.212 -2.401 2.025
C 0.020 -1.981 2.338
H -3.847 -1.414 3.434
H 2.240 -0.236 -2.868
O -1.083 0.410 -1.652
C -1.314 -2.001 2.729
H 0.256 2.724 -2.459
C -3.749 -1.470 2.351
H -1.591 -2.471 3.663

Structure: Cc1cccc(C(=O)OCN(C)C)c1

23
C9H11NO2
C 1.411 -0.469 -1.902
H 1.892 3.740 -1.252
N -1.649 -3.408 2.661
C 0.655 -0.873 -0.809
H 1.911 -1.206 -2.513
C 0.012 0.089 -0.033
H 0.558 -1.918 -0.558
H 1.180 3.464 -2.837
H -0.715 -3.761 2.806
H -2.674 -1.638 2.363
H 0.151 3.875 -1.462
H -2.050 -3.871 1.860
C 1.032 3.314 -1.769
C -1.661 -2.000 2.514
O -0.867 -1.598 1.358
C 0.127 1.441 -0.352
H 2.110 1.186 -3.071
H -1.236 -1.518 3.390
C -0.817 -0.275 1.148
C 1.522 0.881 -2.215
C 0.884 1.855 -1.444
H -0.388 2.162 0.268
O -1.386 0.528 1.850

Structure: Cc1cccc(C(=O)OCN)c1

22
C9H10O3
O 1.596 -3.159 -2.562
H -1.019 2.205 3.596
H -0.034 1.101 -2.094
C -0.115 1.160 -1.019
C -0.026 0.002 -0.250
H 0.581 1.482 3.716
H -0.574 3.394 1.485
C -0.416 2.439 1.000
H -0.458 -3.204 -2.468
O 0.279 -2.363 -0.238
C -0.411 1.359 3.280
H 0.300 -2.394 -3.881
H 1.582 -3.431 -1.638
C -0.326 1.286 1.781
H -0.844 0.450 3.692
H -0.059 -0.851 1.705
C -0.130 0.068 1.138
O 0.227 -1.291 -2.206
C -0.310 2.380 -0.385
H -0.384 3.286 -0.969
C 0.368 -2.586 -2.818
C 0.173 -1.332 -0.866

Structure: Cc1cccc(C(=O)OCO)c1